Computed reaction thermochemistry (isolated molecules, 298.15 K, ±0.8 kcal/mol)

{"reaction": "FN1CCOC(Cc2ccccc2)C1 + chlorine (ClCl) → FN1CCOC(Cc2ccc(Cl)cc2)C1 + hydrogen chloride (Cl)", "type": "chlorination of the aromatic ring", "reaction_enthalpy_kcal_per_mol": -30.6}
{"reaction": "FN1CCOC(Cc2ccccc2)C1 + methane (C) → CC1CN(F)CCO1 + toluene (Cc1ccccc1)", "type": "exchange of groups with methane", "reaction_enthalpy_kcal_per_mol": 1.4}